Calculated geometry (isolated molecules, Å, at the energy minimum):

36
C15H18O3
H 3.8488 -1.6783 0.0917
C 1.9383 -0.6070 -0.1409
H -4.9071 1.5299 0.4918
H -3.3668 0.9805 -1.1094
C 0.8179 -1.0552 -1.0835
H 3.2764 0.7994 1.7894
H 1.6884 -0.9452 0.8704
H -6.2231 0.4341 0.9664
C 3.1042 -1.4376 -0.6618
C 3.2601 1.4153 0.8887
H -5.4853 0.2847 -0.6431
H 0.9254 -0.5162 -2.0322
O -4.4103 -0.4240 0.9834
H -0.4158 -2.4139 0.9350
C -0.5825 -0.8887 -0.5768
H -2.6961 -2.0719 1.8175
H 0.4580 2.3188 -0.1101
C -3.1750 -0.5227 0.4255
C 2.2117 0.8752 -0.1130
C 1.2075 -2.5003 -1.3822
H -1.1010 0.6458 -1.9732
H 4.2798 1.5624 0.5386
C 1.1802 1.8274 0.5375
C -1.4377 0.0487 -1.1349
O 2.5285 -2.6722 -1.1179
O 0.5172 -3.3870 -1.7861
H 2.4516 1.2232 -1.1225
H 2.6392 3.4535 0.3963
C -5.2973 0.5141 0.4070
C -2.7305 0.2431 -0.6458
H 3.5921 -0.9464 -1.5072
C 2.3627 2.6564 1.0847
H 2.2759 3.0672 2.0873
C -2.3274 -1.4775 0.9939
H 0.6435 1.3201 1.3399
C -1.0515 -1.6555 0.4955
SMILES: COc1ccc([C@@H]2C(=O)OC[C@H]2C2CCC2)cc1